Computed enthalpies of isomers (isolated molecules, 298.15 K):

**C9H9NOS (±2 kJ/mol)**

isomer                ΔH relative to the lowest isomer listed (kJ/mol)
NC(=O)C(=S)Cc1ccccc1  0
CC#CC/C(=N\O)c1cccs1  324

**C11H12N2O3 (±1.1 kJ/mol)**

isomer                                  ΔH relative to the lowest isomer listed (kJ/mol)
COc1ccc([C@@H]2C(=O)N[C@H]2C(N)=O)cc1   0
COc1ccc([C@@H]2C(=O)N[C@@H]2C(N)=O)cc1  1